Calculated bond dissociation enthalpy by substituent (gas phase, 298.15 K, ±0.5 kcal/mol):

{"substituent": "hydroxy", "molecule": "NC(O)C(=O)NCO", "product": "N[C](O)C(=O)NCO + [H]", "bond_dissociation_enthalpy_kcal_per_mol": 83.2}
{"substituent": "methylsulfonyl", "molecule": "CS(=O)(=O)CNC(=O)C(N)O", "product": "CS(=O)(=O)CNC(=O)[C](N)O + [H]", "bond_dissociation_enthalpy_kcal_per_mol": 83.2}
{"substituent": "bromo", "molecule": "NC(O)C(=O)NCBr", "product": "N[C](O)C(=O)NCBr + [H]", "bond_dissociation_enthalpy_kcal_per_mol": 83.6}
{"substituent": "cyano", "molecule": "N#CCNC(=O)C(N)O", "product": "N#CCNC(=O)[C](N)O + [H]", "bond_dissociation_enthalpy_kcal_per_mol": 84.0}
{"substituent": "acetoxy", "molecule": "CC(=O)OCNC(=O)C(N)O", "product": "CC(=O)OCNC(=O)[C](N)O + [H]", "bond_dissociation_enthalpy_kcal_per_mol": 84.0}
{"substituent": "methoxycarbonyl", "molecule": "COC(=O)CNC(=O)C(N)O", "product": "COC(=O)CNC(=O)[C](N)O + [H]", "bond_dissociation_enthalpy_kcal_per_mol": 84.3}
{"substituent": "H", "molecule": "CNC(=O)C(N)O", "product": "CNC(=O)[C](N)O + [H]", "bond_dissociation_enthalpy_kcal_per_mol": 85.2}
{"substituent": "isopropyl", "molecule": "CC(C)CNC(=O)C(N)O", "product": "CC(C)CNC(=O)[C](N)O + [H]", "bond_dissociation_enthalpy_kcal_per_mol": 85.7}